Computed electron affinities of radicals (gas phase, 298.15 K, from a machine-learned potential, ±0.5 kcal/mol)

radical	anion	electron affinity (kcal/mol)
C[Si](C)(C)C(O)=CC(=O)[CH]N	C[Si](C)(C)C(O)=CC(=O)[CH-]N	37.1
CS[CH]C(=O)C=C(O)C1CO1	CS[CH-]C(=O)C=C(O)C1CO1	54.0
CSC([O])=CC(C)=O	CSC([O-])=CC(C)=O	64.4
C[Si](C)(C)C([O])=CC(=O)CN	C[Si](C)(C)C([O-])=CC(=O)CN	71.7
CSCC(=O)C=C([O])C1CO1	CSCC(=O)C=C([O-])C1CO1	74.0